Calculated bond lengths and angles (isolated molecules, atoms numbered as in the SMILES, hydrogens last)

C[S@](=O)C[C@](O)(C#N)c1ccc(C(F)(F)F)cc1:

bond,length (Å)
C1-S2,1.792
S2=O3,1.495
S2-C4,1.825
C4-C5,1.545
C5-O6,1.397
C5-C7,1.486
C7#N8,1.156
C5-C9,1.523
C9:C10,1.391
C10:C11,1.389
C11:C12,1.389
C12-C13,1.500
C13-F14,1.340
C13-F15,1.337
C13-F16,1.337
C12:C17,1.390
C17:C18,1.387
C18:C9,1.393

angle,value (degrees)
C1-S2-O3,106.6
C1-S2-C4,99.9
O3-S2-C4,106.4
S2-C4-C5,115.2
C4-C5-O6,110.9
C4-C5-C7,110.4
C4-C5-C9,107.5
O6-C5-C7,110.7
O6-C5-C9,108.7
C7-C5-C9,108.6
C5-C7-N8,178.1
C5-C9-C10,119.2
C5-C9-C18,120.7
C10-C9-C18,120.0

O=C(Nc1c[nH]cn1)[C@H]1CCC[C@H]2C[C@H]3CCCC[C@]231:

bond,length (Å)
O1=C2,1.221
C2-N3,1.365
N3-C4,1.391
C4:C5,1.369
C5:N6,1.381
N6:C7,1.352
C7:N8,1.314
C2-C9,1.521
C9-C10,1.541
C10-C11,1.520
C11-C12,1.521
C12-C13,1.515
C13-C14,1.559
C14-C15,1.540
C15-C16,1.510
C16-C17,1.542
C17-C18,1.541
C18-C19,1.543
C19-C20,1.525
N8:C4,1.370
C20-C9,1.567
C20-C13,1.567
C20-C15,1.541

angle,value (degrees)
O1-C2-N3,120.8
O1-C2-C9,125.3
N3-C2-C9,113.9
C2-N3-C4,124.5
N3-C4-C5,130.3
N3-C4-N8,118.1
C5-C4-N8,111.6
C4-C5-N6,103.9
C5-N6-C7,108.0
N6-C7-N8,111.7
C7-N8-C4,104.8
C2-C9-C10,108.6
C2-C9-C20,118.9
C10-C9-C20,111.8

CC(=O)[C@H](O)c1ccc([N+](=O)[O-])cc1:

bond,length (Å)
C1-C2,1.499
C2=O3,1.211
C2-C4,1.534
C4-O5,1.396
C4-C6,1.512
C6:C7,1.393
C7:C8,1.389
C8:C9,1.385
C9-N10,1.469
N10=O11,1.222
N10-O12,1.222
C9:C13,1.387
C13:C14,1.387
C14:C6,1.394

angle,value (degrees)
C1-C2-O3,123.0
C1-C2-C4,118.6
O3-C2-C4,118.4
C2-C4-O5,109.4
C2-C4-C6,110.4
O5-C4-C6,111.4
C4-C6-C7,120.7
C4-C6-C14,119.6
C7-C6-C14,119.7
C6-C7-C8,120.7
C7-C8-C9,118.3
C8-C9-N10,118.8
C8-C9-C13,122.4
N10-C9-C13,118.8

CS(=O)(=O)[C@H](C=O)/C=C/[C@@H]1CO1:

bond,length (Å)
C1-S2,1.763
S2=O3,1.435
S2=O4,1.431
S2-C5,1.811
C5-C6,1.520
C6=O7,1.205
C5-C8,1.492
C8=C9,1.333
C9-C10,1.478
C10-C11,1.469
C11-O12,1.428
O12-C10,1.424

angle,value (degrees)
C1-S2-O3,108.9
C1-S2-O4,108.7
C1-S2-C5,103.7
O3-S2-O4,120.1
O3-S2-C5,106.4
O4-S2-C5,107.8
S2-C5-C6,106.9
S2-C5-C8,112.0
C6-C5-C8,114.1
C5-C6-O7,122.6
C5-C8-C9,122.7
C8-C9-C10,122.8
C9-C10-C11,121.3
C9-C10-O12,116.5